Computed electron affinities of radicals (isolated molecules, 298.15 K, ±0.5 kcal/mol)

radical	anion	electron affinity (kcal/mol)
CC(O)[C](O)S(C)(=O)=O	CC(O)[C-](O)S(C)(=O)=O	41.8
CCC([O])C(O)COC	CCC([O-])C(O)COC	59.3
CCC(O)C([O])COC	CCC(O)C([O-])COC	60.1
[CH2]S(=O)(=O)C(O)C(C)O	[CH2-]S(=O)(=O)C(O)C(C)O	60.8
CC(O)C([O])O	CC(O)C([O-])O	64.6
CC([O])C(O)S(C)(=O)=O	CC([O-])C(O)S(C)(=O)=O	74.2
CC(O)C([O])S(C)(=O)=O	CC(O)C([O-])S(C)(=O)=O	82.0